## Effects of one substituent, calculated (isolated molecules)

### Length of the C-C bond

substituent,molecule,length of the C-C bond (Å)
nitro,NCCC(=O)NC[N+](=O)[O-],1.512
tert-butyl,CC(C)(C)CNC(=O)CCN,1.521
phenyl,NCCC(=O)NCc1ccccc1,1.520
isopropyl,CC(C)CNC(=O)CCN,1.521
dimethylamino,CN(C)CNC(=O)CCN,1.521
formyl,NCCC(=O)NCC=O,1.515
H,CNC(=O)CCN,1.521
hydroxymethyl,NCCC(=O)NCCO,1.513
benzyl,NCCC(=O)NCCc1ccccc1,1.518
ethyl,CCCNC(=O)CCN,1.521
fluoro,NCCC(=O)NCF,1.517
acetyl,CC(=O)CNC(=O)CCN,1.508

### Length of the C=O bond

substituent,molecule,length of the C=O bond (Å)
ethynyl,C#CCNC(=O)NCC(C)(C)C,1.216
acetoxy,CC(=O)OCNC(=O)NCC(C)(C)C,1.217
benzyl,CC(C)(C)CNC(=O)NCCc1ccccc1,1.219
methoxycarbonyl,COC(=O)CNC(=O)NCC(C)(C)C,1.218
methoxy,COCNC(=O)NCC(C)(C)C,1.219
formyl,CC(C)(C)CNC(=O)NCC=O,1.220
carboxy,CC(C)(C)CNC(=O)NCC(=O)O,1.232
trifluoromethyl,CC(C)(C)CNC(=O)NCC(F)(F)F,1.217
nitro,CC(C)(C)CNC(=O)NC[N+](=O)[O-],1.215
hydroxymethyl,CC(C)(C)CNC(=O)NCCO,1.227
bromo,CC(C)(C)CNC(=O)NCBr,1.215
amino,CC(C)(C)CNC(=O)NCN,1.220